# Bond strengths, computed (gas phase, 298.15 K, from a machine-learned potential, ±0.5 kcal/mol)

## O=CCCCC(=O)O

| bond | radicals formed | bond dissociation enthalpy (kcal/mol) |
| --- | --- | --- |
| C-C | [CH2]C=O + [CH2]CC(=O)O | 83.6 |
| C-C | [CH]=O + [CH2]CCC(=O)O | 84.6 |
| C-C | [CH2]CC=O + [CH2]C(=O)O | 86.7 |
| C-H | O=[C]CCCC(=O)O + [H] | 89.5 |
| C-H | O=C[CH]CCC(=O)O + [H] | 91.1 |
| C-C | [CH2]CCC=O + O=[C]O | 93.9 |
| C-H | O=CCC[CH]C(=O)O + [H] | 94.3 |
| C-H | O=CC[CH]CC(=O)O + [H] | 100.3 |
| C-O | O=[C]CCCC=O + [OH] | 109.6 |
| O-H | [O]C(=O)CCCC=O + [H] | 110.0 |

## O=CCCCCO

| bond | radicals formed | bond dissociation enthalpy (kcal/mol) |
| --- | --- | --- |
| C-C | [CH2]C=O + [CH2]CCO | 82.8 |
| C-C | [CH]=O + [CH2]CCCO | 84.0 |
| C-C | [CH2]CCC=O + [CH2]O | 86.4 |
| C-H | O=C[CH]CCCO + [H] | 87.4 |
| C-H | O=[C]CCCCO + [H] | 88.5 |
| C-C | [CH2]CC=O + [CH2]CO | 89.3 |
| C-H | O=CCCC[CH]O + [H] | 93.1 |
| C-O | [CH2]CCCC=O + [OH] | 94.3 |
| C-H | O=CC[CH]CCO + [H] | 96.8 |
| C-H | O=CCC[CH]CO + [H] | 98.8 |
| O-H | [O]CCCCC=O + [H] | 104.4 |

## O=CCCc1ccc([N+](=O)[O-])cc1

| bond | radicals formed | bond dissociation enthalpy (kcal/mol) |
| --- | --- | --- |
| C-C | [CH2]C=O + [CH2]c1ccc([N+](=O)[O-])cc1 | 70.3 |
| C-N | O=CCCc1cc[c]cc1 + O=[N+][O-] | 74.3 |
| C-C | [CH]=O + [CH2]Cc1ccc([N+](=O)[O-])cc1 | 84.1 |
| C-H | O=CC[CH]c1ccc([N+](=O)[O-])cc1 + [H] | 87.7 |
| C-H | O=[C]CCc1ccc([N+](=O)[O-])cc1 + [H] | 89.7 |
| C-H | O=C[CH]Cc1ccc([N+](=O)[O-])cc1 + [H] | 91.0 |
| C-C | [CH2]CC=O + O=[N+]([O-])c1cc[c]cc1 | 103.7 |
| C-H | O=CCCc1[c]cc([N+](=O)[O-])cc1 + [H] | 113.0 |
| C-H | O=CCCc1c[c]c([N+](=O)[O-])cc1 + [H] | 115.4 |

## O=CCCc1ccccc1

| bond | radicals formed | bond dissociation enthalpy (kcal/mol) |
| --- | --- | --- |
| C-C | [CH2]C=O + [CH2]c1ccccc1 | 70.8 |
| C-C | [CH]=O + [CH2]Cc1ccccc1 | 84.2 |
| C-H | O=CC[CH]c1ccccc1 + [H] | 88.4 |
| C-H | O=[C]CCc1ccccc1 + [H] | 89.1 |
| C-H | O=C[CH]Cc1ccccc1 + [H] | 90.5 |
| C-C | [CH2]CC=O + [c]1ccccc1 | 102.5 |
| C-H | O=CCCc1[c]cccc1 + [H] | 112.4 |
| C-H | O=CCCc1c[c]ccc1 + [H] | 112.6 |
| C-H | O=CCCc1cc[c]cc1 + [H] | 113.0 |